## Conformers (computed, isolated molecules, atoms numbered as in the SMILES, hydrogens last, ±0.1 kcal/mol)

### C=C[C@@H](Cl)OC(C)=O

| conformer | shape | relative energy (kcal/mol) |
| --- | --- | --- |
| 1 | C1-C2-C3-Cl4 115°; C2-C3-O5-C6 156°; C3-O5-C6-C7 177° | 0.00 |
| 2 | C1-C2-C3-Cl4 -123°; C2-C3-O5-C6 155°; C3-O5-C6-C7 177° | 0.19 |
| 3 | C1-C2-C3-Cl4 7°; C2-C3-O5-C6 153°; C3-O5-C6-C7 175° | 0.79 |
| 4 | C1-C2-C3-Cl4 124°; C2-C3-O5-C6 97°; C3-O5-C6-C7 180° | 1.12 |
| 5 | C1-C2-C3-Cl4 3°; C2-C3-O5-C6 88°; C3-O5-C6-C7 177° | 2.10 |

### C1CC[C@@]23CCC[C@@H]2NS[C@@H]3C1

| conformer | shape | relative energy (kcal/mol) |
| --- | --- | --- |
| 1 | C5 on C4 axial; C8 on C4 equatorial; S10 on C11 equatorial | 0.00 |
| 2 | differs in other angles | 5.51 |